## Geometry of COC(=O)N(C)/C=C\c1nnc[nH]1, C7H10N4O2, computed (isolated molecules, Å, at the energy minimum)

Rotational constants (GHz): 2.452, 0.366, 0.333

23
COC(=O)N(C)/C=C\c1nnc[nH]1
C -1.2405 0.6626 -1.3463
N 0.8679 -0.2281 -2.3340
C -1.0510 0.8413 -0.0264
O 0.8971 0.1275 2.8089
C 0.0733 -1.1517 -4.1198
N -0.1499 0.2200 0.8205
H 1.8581 0.0729 4.5734
O -0.5113 1.8370 2.4054
C 0.4718 -1.0566 0.4844
H -2.0782 1.2050 -1.7638
H -1.6764 1.5540 0.4898
H -0.2359 -1.6284 -0.1112
H 1.3766 -0.9162 -0.0991
N -0.9790 -0.6281 -3.4356
H 0.6859 -1.5926 1.4003
C 0.0322 0.8176 2.0510
N 1.1884 -0.9284 -3.4813
C -0.4363 -0.0669 -2.3117
H 1.5320 1.7235 3.9736
H -0.0207 -1.6722 -5.0558
H -1.9519 -0.6742 -3.6765
H 0.2131 0.7630 4.6638
C 1.1347 0.7192 4.0904